## Reaction enthalpies from bond strengths (calculated, gas phase, 298.15 K, bond dissociation enthalpies in kJ/mol, ±2 kJ/mol)

Oc1ccc(Cl)nn1 + ClCl → Oc1cc(Cl)c(Cl)nn1 + Cl: ΔH -110 kJ/mol
  broken: C-H in Oc1ccc(Cl)nn1 474, Cl-Cl in ClCl 242
  formed: C-Cl in Oc1cc(Cl)c(Cl)nn1 395, H-Cl in Cl 431

Sc1ccc(Cl)nn1 + CCl → CS + Clc1ccc(Cl)nn1: ΔH 12 kJ/mol
  broken: S-C in Sc1ccc(Cl)nn1 362, C-Cl in CCl 350
  formed: S-C in CS 311, C-Cl in Clc1ccc(Cl)nn1 389

Sc1cccnn1 + BrBr → Br + Sc1ccc(Br)nn1: ΔH -40 kJ/mol
  broken: H-C in Sc1cccnn1 458, Br-Br in BrBr 192
  formed: H-Br in Br 365, C-Br in Sc1ccc(Br)nn1 325